Computed positions (Å), a relaxed molecule. Atoms in the order of the SMILES, hydrogens last

COC/C=C\[C@@H]1C[C@H]1P(C)C

Bonds of each atom but hydrogen, with their lengths:
C1: O2 1.409, H12 1.097, H13 1.086, H14 1.093
O2: C1 1.409, C3 1.421
C3: O2 1.421, C4 1.497, H15 1.088, H16 1.095
C4: C3 1.497, C5 1.338, H17 1.084
C5: C4 1.338, C6 1.472, H18 1.087
C6: C5 1.472, C7 1.504, C8 1.520, H19 1.080
C7: C6 1.504, C8 1.504, H20 1.081, H21 1.080
C8: C6 1.520, C7 1.504, P9 1.813, H22 1.086
P9: C8 1.813, C10 1.837, C11 1.838
C10: P9 1.837, H23 1.090, H24 1.091, H25 1.089
C11: P9 1.838, H26 1.091, H27 1.089, H28 1.089

atom	x (Å)	y (Å)	z (Å)
C1	1.413	-2.002	-1.863
O2	1.087	-1.578	-3.167
C3	0.065	-0.591	-3.167
C4	0.548	0.723	-2.636
C5	0.161	1.308	-1.497
C6	-0.814	0.795	-0.521
C7	-1.629	1.773	0.280
C8	-0.522	1.011	0.955
P9	-0.952	-0.329	2.098
C10	-0.841	0.581	3.690
C11	0.662	-1.206	2.148
H12	0.537	-2.431	-1.362
H13	2.178	-2.767	-1.959
H14	1.797	-1.180	-1.254
H15	-0.231	-0.486	-4.209
H16	-0.800	-0.957	-2.605
H17	1.301	1.218	-3.238
H18	0.608	2.264	-1.237
H19	-1.305	-0.137	-0.758
H20	-1.466	2.824	0.088
H21	-2.646	1.497	0.515
H22	0.382	1.572	1.172
H23	-1.663	1.293	3.757
H24	0.104	1.118	3.785
H25	-0.934	-0.121	4.517
H26	1.487	-0.526	2.367
H27	0.843	-1.683	1.186
H28	0.630	-1.983	2.911